# Conformers (calculated, isolated molecules, atoms numbered as in the SMILES, hydrogens last, ±0.4 kJ/mol)

## CC(=O)N[C@@]12N[C@@](C)(C(F)(F)F)C[C@@H]1CCCC[C@H]2C(C)C

conformer: shape, energy above the lowest (kJ/mol)
1: C1-C2-N4-C5 -172°; C2-N4-C5-N6 35°; N6-C7-C9-F10 -177°; C18-C19-C20-C21 -80°; hydrogen bond N6-H···O3 2.08 Å, 0.00
2: C1-C2-N4-C5 175°; C2-N4-C5-N6 -156°; N6-C7-C9-F10 178°; C18-C19-C20-C21 171°, 6.41
3: C1-C2-N4-C5 178°; C2-N4-C5-N6 -162°; N6-C7-C9-F10 -61°; C18-C19-C20-C21 56°, 8.90
4: C1-C2-N4-C5 -177°; C2-N4-C5-N6 51°; N6-C7-C9-F10 -59°; C18-C19-C20-C21 77°; hydrogen bond N6-H···O3 2.21 Å, 11.90
5: C1-C2-N4-C5 -170°; C2-N4-C5-N6 32°; N6-C7-C9-F10 -176°; C18-C19-C20-C21 60°; hydrogen bond N6-H···O3 2.11 Å, 12.90

## CC(=O)N[C@@]12N[C@@](C)(C(F)(F)F)C[C@H]1CCCC[C@@H]2C(C)C

1: C1-C2-N4-C5 -172°; C2-N4-C5-N6 50°; N6-C7-C9-F10 59°; C18-C19-C20-C21 63°; hydrogen bond N6-H···O3 2.17 Å, 0.00
2: C1-C2-N4-C5 -173°; C2-N4-C5-N6 47°; N6-C7-C9-F10 179°; C18-C19-C20-C21 138°; hydrogen bond N6-H···O3 2.14 Å, 5.80
3: C1-C2-N4-C5 -173°; C2-N4-C5-N6 46°; N6-C7-C9-F10 59°; C18-C19-C20-C21 86°; hydrogen bond N6-H···O3 2.13 Å, 6.36
4: C1-C2-N4-C5 179°; C2-N4-C5-N6 170°; N6-C7-C9-F10 59°; C18-C19-C20-C21 85°, 15.80
5: C1-C2-N4-C5 -176°; C2-N4-C5-N6 170°; N6-C7-C9-F10 175°; C18-C19-C20-C21 176°, 18.20